Conformers, computed (gas phase, atoms numbered as in the SMILES, hydrogens last, from a machine-learned potential, ±0.004 eV):

NC(=O)c1cccc(NC(=O)CO[C@H]2CCCCC[C@H]2/C=N/O)c1:

conformer	shape	ΔE (eV)
1	H25-N1-C2-O3 5°; N1-C2-C4-C5 -25°; C7-C8-N9-C10 -7°; C8-N9-C10-O11 10°; N9-C10-C12-O13 -7°; hydrogen bond N9-H···O13 2.08 Å; hydrogen bond O23-H···O3 1.90 Å	0.000
2	H25-N1-C2-O3 162°; N1-C2-C4-C5 -19°; C7-C8-N9-C10 -6°; C8-N9-C10-O11 6°; N9-C10-C12-O13 -12°; hydrogen bond N9-H···O13 2.01 Å	0.318
3	H25-N1-C2-O3 -10°; N1-C2-C4-C5 26°; C7-C8-N9-C10 -167°; C8-N9-C10-O11 2°; N9-C10-C12-O13 -9°; hydrogen bond N9-H···O13 2.10 Å	0.323
4	H25-N1-C2-O3 10°; N1-C2-C4-C5 -24°; C7-C8-N9-C10 176°; C8-N9-C10-O11 -1°; N9-C10-C12-O13 -19°; hydrogen bond N9-H···O13 2.12 Å	0.355

NC(=O)c1cccc(NC(=O)CO[C@H]2CCCCC[C@@H]2/C=N/O)c1:

conformer	shape	ΔE (eV)
1	H25-N1-C2-O3 8°; N1-C2-C4-C5 166°; C7-C8-N9-C10 -175°; C8-N9-C10-O11 0°; N9-C10-C12-O13 -21°; hydrogen bond N9-H···O13 2.11 Å	0.000
2	H25-N1-C2-O3 166°; N1-C2-C4-C5 167°; C7-C8-N9-C10 -171°; C8-N9-C10-O11 -3°; N9-C10-C12-O13 -11°; hydrogen bond N9-H···O13 2.08 Å	0.163
3	H25-N1-C2-O3 7°; N1-C2-C4-C5 165°; C7-C8-N9-C10 -176°; C8-N9-C10-O11 0°; N9-C10-C12-O13 -9°; hydrogen bond N9-H···O13 2.02 Å	0.204
4	H25-N1-C2-O3 -157°; N1-C2-C4-C5 -158°; C7-C8-N9-C10 3°; C8-N9-C10-O11 -2°; N9-C10-C12-O13 -16°; hydrogen bond N9-H···O13 2.11 Å	0.262